Calculated enthalpies of homolysis (gas phase, 298.15 K, from a machine-learned potential, ±0.5 kcal/mol)

CC(=O)NCC=C=O:

{"bond": "C-C", "radicals_formed": "[CH3] + O=[C]NCC=C=O", "enthalpy_of_homolysis_kcal_per_mol": 88.8}
{"bond": "C-N", "radicals_formed": "C[C]=O + [NH]CC=C=O", "enthalpy_of_homolysis_kcal_per_mol": 97.1}
{"bond": "C-N", "radicals_formed": "CC([NH])=O + [CH2]C=C=O", "enthalpy_of_homolysis_kcal_per_mol": 84.4}
{"bond": "C-C", "radicals_formed": "[CH2]NC(C)=O + [CH]=C=O", "enthalpy_of_homolysis_kcal_per_mol": 85.9}
{"bond": "C-H", "radicals_formed": "[CH2]C(=O)NCC=C=O + [H]", "enthalpy_of_homolysis_kcal_per_mol": 98.4}
{"bond": "N-H", "radicals_formed": "CC(=O)[N]CC=C=O + [H]", "enthalpy_of_homolysis_kcal_per_mol": 108.1}
{"bond": "C-H", "radicals_formed": "CC(=O)N[CH]C=C=O + [H]", "enthalpy_of_homolysis_kcal_per_mol": 87.5}
{"bond": "C-H", "radicals_formed": "CC(=O)NC[C]=C=O + [H]", "enthalpy_of_homolysis_kcal_per_mol": 101.9}

CS(=O)(=O)C1C=CC1:

{"bond": "C-S", "radicals_formed": "[CH3] + O=[S](=O)C1C=CC1", "enthalpy_of_homolysis_kcal_per_mol": 71.5}
{"bond": "C-S", "radicals_formed": "C[S](=O)=O + [CH]1C=CC1", "enthalpy_of_homolysis_kcal_per_mol": 63.4}
{"bond": "C-H", "radicals_formed": "[CH2]S(=O)(=O)C1C=CC1 + [H]", "enthalpy_of_homolysis_kcal_per_mol": 104.1}
{"bond": "C-H", "radicals_formed": "CS(=O)(=O)[C]1C=CC1 + [H]", "enthalpy_of_homolysis_kcal_per_mol": 92.3}
{"bond": "C-H", "radicals_formed": "CS(=O)(=O)C1[C]=CC1 + [H]", "enthalpy_of_homolysis_kcal_per_mol": 113.1}
{"bond": "C-H", "radicals_formed": "CS(=O)(=O)C1C=[C]C1 + [H]", "enthalpy_of_homolysis_kcal_per_mol": 112.7}
{"bond": "C-H", "radicals_formed": "CS(=O)(=O)C1[CH]C=C1 + [H]", "enthalpy_of_homolysis_kcal_per_mol": 90.9}